## Calculated bond strengths (gas phase, 298.15 K, ±0.5 kcal/mol)

### CSC1CC(C)C(=O)O1

bond: radicals formed, bond dissociation enthalpy (kcal/mol)
- C-S: C[S] + CC1C[CH]OC1=O, 72.5
- C-S: [CH3] (methyl radical) + CC1CC([S])OC1=O, 76.2
- C-C: CSC1C[CH]C(=O)O1 + [CH3] (methyl radical), 85.5
- C-H: CSC1C[C](C)C(=O)O1 + [H] (hydrogen atom), 90.8
- C-H: CS[C]1CC(C)C(=O)O1 + [H] (hydrogen atom), 93.6
- C-H: [CH2]SC1CC(C)C(=O)O1 + [H] (hydrogen atom), 95.4
- C-H: CSC1[CH]C(C)C(=O)O1 + [H] (hydrogen atom), 99.4
- C-H: [CH2]C1CC(SC)OC1=O + [H] (hydrogen atom), 102.4

### CSC1CC(C)OC1=O

- C-S: C[S] + CC1C[CH]C(=O)O1, 68.2
- C-S: [CH3] (methyl radical) + CC1CC([S])C(=O)O1, 76.4
- C-H: CS[C]1CC(C)OC1=O + [H] (hydrogen atom), 85.3
- C-C: CSC1C[CH]OC1=O + [CH3] (methyl radical), 90.9
- C-H: [CH2]SC1CC(C)OC1=O + [H] (hydrogen atom), 95.1
- C-H: CSC1C[C](C)OC1=O + [H] (hydrogen atom), 96.5
- C-H: CSC1[CH]C(C)OC1=O + [H] (hydrogen atom), 99.2
- C-H: [CH2]C1CC(SC)C(=O)O1 + [H] (hydrogen atom), 103.1

### CSC1CC(C2CC2)C(=O)O1

- C-S: C[S] + O=C1O[CH]CC1C1CC1, 72.7
- C-S: [CH3] (methyl radical) + O=C1OC([S])CC1C1CC1, 76.3
- C-H: CSC1C[C](C2CC2)C(=O)O1 + [H] (hydrogen atom), 87.9
- C-H: CS[C]1CC(C2CC2)C(=O)O1 + [H] (hydrogen atom), 93.6
- C-C: CSC1C[CH]C(=O)O1 + [CH]1CC1, 93.7
- C-H: [CH2]SC1CC(C2CC2)C(=O)O1 + [H] (hydrogen atom), 95.4
- C-H: CSC1[CH]C(C2CC2)C(=O)O1 + [H] (hydrogen atom), 99.3
- C-H: CSC1CC([C]2CC2)C(=O)O1 + [H] (hydrogen atom), 105.8
- C-H: CSC1CC(C2[CH]C2)C(=O)O1 + [H] (hydrogen atom), 108.9

### CSC1CC(C=O)C(=O)O1

- C-S: C[S] + O=CC1C[CH]OC1=O, 73.0
- C-S: [CH3] (methyl radical) + O=CC1CC([S])OC1=O, 76.6
- C-C: CSC1C[CH]C(=O)O1 + [CH]=O (formyl radical), 77.4
- C-H: CSC1C[C](C=O)C(=O)O1 + [H] (hydrogen atom), 88.5
- C-H: CSC1CC([C]=O)C(=O)O1 + [H] (hydrogen atom), 92.2
- C-H: CS[C]1CC(C=O)C(=O)O1 + [H] (hydrogen atom), 94.2
- C-H: [CH2]SC1CC(C=O)C(=O)O1 + [H] (hydrogen atom), 95.7
- C-H: CSC1[CH]C(C=O)C(=O)O1 + [H] (hydrogen atom), 100.1

### CSC1CC(CN)C(=O)O1

- C-S: C[S] + NCC1C[CH]OC1=O, 72.8
- C-S: [CH3] (methyl radical) + NCC1CC([S])OC1=O, 76.2
- C-C: CSC1C[CH]C(=O)O1 + [CH2]N, 79.6
- C-N: [CH2]C1CC(SC)OC1=O + [NH2] (amino radical), 88.0
- C-H: CSC1CC([CH]N)C(=O)O1 + [H] (hydrogen atom), 92.0
- C-H: CSC1C[C](CN)C(=O)O1 + [H] (hydrogen atom), 93.7
- C-H: CS[C]1CC(CN)C(=O)O1 + [H] (hydrogen atom), 93.9
- C-H: [CH2]SC1CC(CN)C(=O)O1 + [H] (hydrogen atom), 95.3
- C-H: CSC1[CH]C(CN)C(=O)O1 + [H] (hydrogen atom), 100.1
- N-H: CSC1CC(C[NH])C(=O)O1 + [H] (hydrogen atom), 101.0

### CSC1CC(CO)C(=O)O1

- C-S: C[S] + O=C1O[CH]CC1CO, 72.8
- C-S: [CH3] (methyl radical) + O=C1OC([S])CC1CO, 76.3
- C-C: CSC1C[CH]C(=O)O1 + [CH2]O, 83.9
- C-H: CSC1C[C](CO)C(=O)O1 + [H] (hydrogen atom), 93.6
- C-H: CS[C]1CC(CO)C(=O)O1 + [H] (hydrogen atom), 93.8
- C-H: CSC1CC([CH]O)C(=O)O1 + [H] (hydrogen atom), 94.5
- C-H: [CH2]SC1CC(CO)C(=O)O1 + [H] (hydrogen atom), 95.5
- C-O: [CH2]C1CC(SC)OC1=O + [OH] (hydroxyl radical), 96.6
- C-H: CSC1[CH]C(CO)C(=O)O1 + [H] (hydrogen atom), 99.3
- O-H: CSC1CC(C[O])C(=O)O1 + [H] (hydrogen atom), 107.1

### CSC1CC(CO)OC1=O

- C-S: C[S] + O=C1[CH]CC(CO)O1, 67.7
- C-S: [CH3] (methyl radical) + O=C1OC(CO)CC1[S], 76.5
- C-H: CS[C]1CC(CO)OC1=O + [H] (hydrogen atom), 85.4
- C-C: CSC1C[CH]OC1=O + [CH2]O, 88.4
- C-H: [CH2]SC1CC(CO)OC1=O + [H] (hydrogen atom), 95.2
- C-H: CSC1CC([CH]O)OC1=O + [H] (hydrogen atom), 96.2
- C-O: [CH2]C1CC(SC)C(=O)O1 + [OH] (hydroxyl radical), 96.4
- C-H: CSC1C[C](CO)OC1=O + [H] (hydrogen atom), 97.8
- C-H: CSC1[CH]C(CO)OC1=O + [H] (hydrogen atom), 99.4
- O-H: CSC1CC(C[O])OC1=O + [H] (hydrogen atom), 107.5

### CSC1CC(Cc2ccccc2)C(=O)O1

- C-S: C[S] + O=C1O[CH]CC1Cc1ccccc1, 72.8
- C-C: CSC1C[CH]C(=O)O1 + [CH2]c1ccccc1 (benzyl radical), 73.9
- C-S: [CH3] (methyl radical) + O=C1OC([S])CC1Cc1ccccc1, 75.8
- C-H: CSC1CC([CH]c2ccccc2)C(=O)O1 + [H] (hydrogen atom), 90.7
- C-H: CSC1C[C](Cc2ccccc2)C(=O)O1 + [H] (hydrogen atom), 91.4
- C-H: CS[C]1CC(Cc2ccccc2)C(=O)O1 + [H] (hydrogen atom), 93.8
- C-H: [CH2]SC1CC(Cc2ccccc2)C(=O)O1 + [H] (hydrogen atom), 95.4
- C-H: CSC1[CH]C(Cc2ccccc2)C(=O)O1 + [H] (hydrogen atom), 98.3
- C-C: [CH2]C1CC(SC)OC1=O + [c]1ccccc1 (phenyl radical), 104.3
- C-H: CSC1CC(Cc2c[c]ccc2)C(=O)O1 + [H] (hydrogen atom), 112.6
- C-H: CSC1CC(Cc2[c]cccc2)C(=O)O1 + [H] (hydrogen atom), 112.7
- C-H: CSC1CC(Cc2cc[c]cc2)C(=O)O1 + [H] (hydrogen atom), 112.8